## Effects of one substituent (computed, gas phase, 298.15 K, ±2 kJ/mol)

### Bond dissociation enthalpy

| substituent | molecule | product | bond dissociation enthalpy (kJ/mol) |
| --- | --- | --- | --- |
| tert-butyl | CC(=O)OCCC(C)(C)C | CC(=O)O[CH]CC(C)(C)C + [H] | 404 |
| mercapto | CC(=O)OCCS | CC(=O)O[CH]CS + [H] | 406 |
| isopropyl | CC(=O)OCCC(C)C | CC(=O)O[CH]CC(C)C + [H] | 408 |
| fluoro | CC(=O)OCCF | CC(=O)O[CH]CF + [H] | 409 |
| H | CCOC(C)=O | C[CH]OC(C)=O + [H] | 409 |
| nitro | CC(=O)OCC[N+](=O)[O-] | CC(=O)O[CH]C[N+](=O)[O-] + [H] | 410 |
| benzyl | CC(=O)OCCCc1ccccc1 | CC(=O)O[CH]CCc1ccccc1 + [H] | 411 |
| allyl | C=CCCCOC(C)=O | C=CCC[CH]OC(C)=O + [H] | 411 |
| difluoromethyl | CC(=O)OCCC(F)F | CC(=O)O[CH]CC(F)F + [H] | 412 |
| 4-chlorophenyl | CC(=O)OCCc1ccc(Cl)cc1 | CC(=O)O[CH]Cc1ccc(Cl)cc1 + [H] | 412 |
| cyanomethyl | CC(=O)OCCCC#N | CC(=O)O[CH]CCC#N + [H] | 413 |
| 4-aminophenyl | CC(=O)OCCc1ccc(N)cc1 | CC(=O)O[CH]Cc1ccc(N)cc1 + [H] | 413 |
| fluoromethyl | CC(=O)OCCCF | CC(=O)O[CH]CCF + [H] | 413 |
| methoxymethyl | COCCCOC(C)=O | COCC[CH]OC(C)=O + [H] | 413 |
| acetyl | CC(=O)CCOC(C)=O | CC(=O)C[CH]OC(C)=O + [H] | 413 |
| 4-methylphenyl | CC(=O)OCCc1ccc(C)cc1 | CC(=O)O[CH]Cc1ccc(C)cc1 + [H] | 413 |
| ethynyl | C#CCCOC(C)=O | C#CC[CH]OC(C)=O + [H] | 415 |
| cyano | CC(=O)OCCC#N | CC(=O)O[CH]CC#N + [H] | 417 |
| acetamido | CC(=O)NCCOC(C)=O | CC(=O)NC[CH]OC(C)=O + [H] | 419 |
| sulfooxy | CC(=O)OCCOS(=O)(=O)O | CC(=O)O[CH]COS(=O)(=O)O + [H] | 422 |

### Proton affinity

| substituent | molecule | product | proton affinity (kJ/mol) |
| --- | --- | --- | --- |
| cyano | N#CCC(=O)OCCl | N#CCC(=[OH+])OCCl | 758 |
| trifluoromethyl | O=C(CC(F)(F)F)OCCl | [OH+]=C(CC(F)(F)F)OCCl | 772 |
| trifluoromethoxy | O=C(COC(F)(F)F)OCCl | [OH+]=C(COC(F)(F)F)OCCl | 781 |
| fluoro | O=C(CF)OCCl | [OH+]=C(CF)OCCl | 783 |
| chloro | O=C(CCl)OCCl | [OH+]=C(CCl)OCCl | 791 |
| methyl | CCC(=O)OCCl | CCC(=[OH+])OCCl | 803 |
| azido | [N-]=[N+]=NCC(=O)OCCl | [N-]=[N+]=NCC(=[OH+])OCCl | 804 |
| ethyl | CCCC(=O)OCCl | CCCC(=[OH+])OCCl | 807 |
| mercapto | O=C(CS)OCCl | [OH+]=C(CS)OCCl | 811 |
| methylsulfonyl | CS(=O)(=O)CC(=O)OCCl | CS(=O)(=O)CC(=[OH+])OCCl | 812 |
| vinyl | C=CCC(=O)OCCl | C=CCC(=[OH+])OCCl | 817 |
| methylthio | CSCC(=O)OCCl | CSCC(=[OH+])OCCl | 824 |
| formyl | O=CCC(=O)OCCl | O=CCC(=[OH+])OCCl | 827 |
| phenyl | O=C(Cc1ccccc1)OCCl | [OH+]=C(Cc1ccccc1)OCCl | 833 |
| acetoxy | CC(=O)OCC(=O)OCCl | CC(=O)OCC(=[OH+])OCCl | 836 |
| carboxy | O=C(O)CC(=O)OCCl | O=C(O)CC(=[OH+])OCCl | 837 |
| benzyl | O=C(CCc1ccccc1)OCCl | [OH+]=C(CCc1ccccc1)OCCl | 842 |
| hydroxymethyl | O=C(CCO)OCCl | OCCC(=[OH+])OCCl | 843 |
| acetyl | CC(=O)CC(=O)OCCl | CC(=O)CC(=[OH+])OCCl | 853 |
| methoxycarbonyl | COC(=O)CC(=O)OCCl | COC(=O)CC(=[OH+])OCCl | 859 |

| substituent | molecule | product | proton affinity (kJ/mol) |
| --- | --- | --- | --- |
| dihydroxyboryl | COP(=O)(OC)OCB(O)O | COP(=O)(OCB(O)O)[OH+]C | 749 |
| trifluoromethyl | COP(=O)(OC)OCC(F)(F)F | COP(=O)(OCC(F)(F)F)[OH+]C | 756 |
| chloro | COP(=O)(OC)OCCl | COP(=O)(OCCl)[OH+]C | 761 |
| bromo | COP(=O)(OC)OCBr | COP(=O)(OCBr)[OH+]C | 763 |
| mercapto | COP(=O)(OC)OCS | COP(=O)(OCS)[OH+]C | 764 |
| difluoromethyl | COP(=O)(OC)OCC(F)F | COP(=O)(OCC(F)F)[OH+]C | 773 |
| ethyl | CCCOP(=O)(OC)OC | CCCOP(=O)(OC)[OH+]C | 775 |
| tert-butyl | COP(=O)(OC)OCC(C)(C)C | COP(=O)(OCC(C)(C)C)[OH+]C | 776 |
| nitro | COP(=O)(OC)OC[N+](=O)[O-] | COP(=O)(OC[N+](=O)[O-])[OH+]C | 781 |
| cyclopropyl | COP(=O)(OC)OCC1CC1 | COP(=O)(OCC1CC1)[OH+]C | 781 |
| ethynyl | C#CCOP(=O)(OC)OC | C#CCOP(=O)(OC)[OH+]C | 787 |
| 4-chlorophenyl | COP(=O)(OC)OCc1ccc(Cl)cc1 | COP(=O)(OCc1ccc(Cl)cc1)[OH+]C | 796 |
| methoxy | COCOP(=O)(OC)OC | COCOP(=O)(OC)[OH+]C | 797 |
| chloromethyl | COP(=O)(OC)OCCCl | COP(=O)(OCCCl)[OH+]C | 797 |
| phenyl | COP(=O)(OC)OCc1ccccc1 | COP(=O)(OCc1ccccc1)[OH+]C | 808 |
| methylsulfonyl | COP(=O)(OC)OCS(C)(=O)=O | COP(=O)(OCS(C)(=O)=O)[OH+]C | 811 |
| 4-methoxyphenyl | COc1ccc(COP(=O)(OC)OC)cc1 | COc1ccc(COP(=O)(OC)[OH+]C)cc1 | 813 |
| hydroxymethyl | COP(=O)(OC)OCCO | COP(=O)(OCCO)[OH+]C | 822 |
| acetyl | COP(=O)(OC)OCC(C)=O | COP(=O)(OCC(C)=O)[OH+]C | 840 |
| carboxymethyl | COP(=O)(OC)OCCC(=O)O | COP(=O)(OCCC(=O)O)[OH+]C | 855 |